**Calculated enthalpies of homolysis (gas phase, 298.15 K, ±0.5 kcal/mol)**

COc1c[nH]c(=O)nc1N

| bond | radicals formed | enthalpy of homolysis (kcal/mol) |
| --- | --- | --- |
| C-O | [CH3] + Nc1nc(=O)[nH]cc1[O] | 52.8 |
| C-O | C[O] + Nc1[c]c[nH]c(=O)n1 | 101.8 |
| C-N | COc1[c]nc(=O)[nH]c1 + [NH2] | 107.9 |
| C-H | [CH2]Oc1c[nH]c(=O)nc1N + [H] | 98.0 |
| C-H | COc1[c][nH]c(=O)nc1N + [H] | 112.7 |
| N-H | COC1=C[N]C(=O)N=C1N + [H] | 94.1 |
| N-H | COc1c[nH]c(=O)nc1[NH] + [H] | 108.6 |

CS(=O)(=O)CSCS(C)(=O)=O

| bond | radicals formed | enthalpy of homolysis (kcal/mol) |
| --- | --- | --- |
| C-S | [CH3] + CS(=O)(=O)CSC[S](=O)=O | 72.5 |
| C-S | C[S](=O)=O + [CH2]SCS(C)(=O)=O | 66.0 |
| C-S | [CH2]S(C)(=O)=O + CS(=O)(=O)C[S] | 79.0 |
| C-H | [CH2]S(=O)(=O)CSCS(C)(=O)=O + [H] | 104.8 |
| C-H | CS(=O)(=O)[CH]SCS(C)(=O)=O + [H] | 94.7 |

C#CC(=O)C=CC(O)COC

| bond | radicals formed | enthalpy of homolysis (kcal/mol) |
| --- | --- | --- |
| C-C | [C]#C + COCC(O)C=C[C]=O | 115.6 |
| C-C | C#C[C]=O + [CH]=CC(O)COC | 97.0 |
| C-C | [CH]=CC(=O)C#C + COC[CH]O | 98.3 |
| C-O | C#CC(=O)C=C[CH]COC + [OH] | 79.2 |
| C-C | C#CC(=O)C=C[CH]O + [CH2]OC | 56.7 |
| C-O | C#CC(=O)C=CC([CH2])O + C[O] | 87.4 |
| C-O | C#CC(=O)C=CC(O)C[O] + [CH3] | 83.9 |
| C-H | [C]#CC(=O)C=CC(O)COC + [H] | 130.9 |
| C-H | C#CC(=O)[C]=CC(O)COC + [H] | 110.7 |
| C-H | C#CC(=O)C=[C]C(O)COC + [H] | 110.8 |
| C-H | C#CC(=O)C=C[C](O)COC + [H] | 67.5 |
| O-H | C#CC(=O)C=CC([O])COC + [H] | 108.3 |
| C-H | C#CC(=O)C=CC(O)[CH]OC + [H] | 96.5 |
| C-H | C#CC(=O)C=CC(O)CO[CH2] + [H] | 96.3 |